Computed proton affinities of CC(=O)OC1CC=CCC1 (gas phase, 298.15 K, machine-learned potential, ±2 kJ/mol)

| ion formed | atom | proton affinity (kJ/mol) |
| --- | --- | --- |
| CC(=O)[OH+]C1CC=CCC1 | O | 784 |